Calculated conformers (gas phase, atoms numbered as in the SMILES, hydrogens last, ±0.4 kJ/mol):

C(=N/c1nnc[nH]1)/C1CCNCC1:

conformer  shape                                                     energy above the lowest (kJ/mol)
1          C1-N2-C3-N4 -26°; N2-C1-C8-C9 -145°; C1 on C8 equatorial  0.0
2          C1-N2-C3-N4 -21°; N2-C1-C8-C9 -147°; C1 on C8 equatorial  3.5

C(=N\c1nnc[nH]1)/C1CCNCC1:

conformer  shape                                                   energy above the lowest (kJ/mol)
1          C1-N2-C3-N4 9°; N2-C1-C8-C9 120°; C1 on C8 equatorial   0.0
2          C1-N2-C3-N4 9°; N2-C1-C8-C9 4°; C1 on C8 equatorial     0.2
3          C1-N2-C3-N4 0°; N2-C1-C8-C9 -119°; C1 on C8 equatorial  0.2
4          C1-N2-C3-N4 8°; N2-C1-C8-C9 -133°; C1 on C8 axial       1.3
5          C1-N2-C3-N4 1°; N2-C1-C8-C9 118°; C1 on C8 axial        5.1

CNc1cnsc1C(=O)NC=O:

conformer  shape                                                                                                        energy above the lowest (kJ/mol)
1          C1-N2-C3-C4 -8°; S6-C7-C8-O9 178°; C7-C8-N10-C11 178°; C8-N10-C11-O12 -180°; hydrogen bond N2-H···O9 2.04 Å  0.0
2          C1-N2-C3-C4 -1°; S6-C7-C8-O9 18°; C7-C8-N10-C11 -179°; C8-N10-C11-O12 -176°                                  16.1
3          C1-N2-C3-C4 95°; S6-C7-C8-O9 -11°; C7-C8-N10-C11 180°; C8-N10-C11-O12 180°                                   16.2
4          C1-N2-C3-C4 10°; S6-C7-C8-O9 -176°; C7-C8-N10-C11 -175°; C8-N10-C11-O12 2°; hydrogen bond N2-H···O9 2.03 Å   25.7

19
CNc1cnsc1C(=O)NC=O conformer 1, 0.0 kJ/mol
C -2.765 1.411 0.014
N -1.376 1.019 0.050
C -0.993 -0.255 0.280
C -1.868 -1.319 0.670
N -1.311 -2.494 0.869
S 0.302 -2.413 0.601
C 0.309 -0.742 0.191
C 1.447 0.063 -0.213
O 1.332 1.243 -0.515
N 2.678 -0.575 -0.248
C 3.849 0.049 -0.645
O 4.907 -0.528 -0.670
H -3.252 1.207 0.968
H -3.317 0.897 -0.776
H -2.817 2.479 -0.168
H -0.656 1.630 -0.301
H -2.934 -1.222 0.806
H 2.763 -1.545 0.012
H 3.701 1.095 -0.924

19
CNc1cnsc1C(=O)NC=O conformer 2, 16.1 kJ/mol
C -1.259 1.389 1.839
N -0.603 0.442 0.949
C 0.307 0.966 0.025
C 0.622 2.344 -0.130
N 1.498 2.640 -1.072
S 2.007 1.278 -1.817
C 1.022 0.226 -0.902
C 0.991 -1.209 -1.225
O 1.847 -1.746 -1.895
N -0.113 -1.886 -0.727
C -0.316 -3.243 -0.913
O -1.314 -3.801 -0.531
H -1.859 2.081 1.252
H -0.556 1.963 2.450
H -1.926 0.838 2.496
H -0.213 -0.338 1.458
H 0.203 3.147 0.457
H -0.857 -1.357 -0.289
H 0.516 -3.734 -1.424

19
CNc1cnsc1C(=O)NC=O conformer 3, 16.2 kJ/mol
C -0.937 -0.439 1.819
N -0.336 -1.191 0.708
C 0.963 -0.748 0.359
C 2.183 -1.304 0.822
N 3.289 -0.735 0.382
S 2.914 0.521 -0.600
C 1.228 0.315 -0.483
C 0.320 1.171 -1.274
O 0.716 2.157 -1.860
N -0.988 0.733 -1.302
C -1.995 1.397 -1.981
O -3.132 0.996 -1.999
H -1.068 0.598 1.518
H -1.917 -0.858 2.035
H -0.325 -0.462 2.723
H -0.312 -2.176 0.933
H 2.257 -2.148 1.494
H -1.211 -0.130 -0.812
H -1.649 2.305 -2.482

19
CNc1cnsc1C(=O)NC=O conformer 4, 25.7 kJ/mol
C 2.378 -0.223 -2.012
N 1.118 -0.241 -1.308
C 0.882 0.550 -0.237
C 1.733 1.612 0.205
N 1.328 2.292 1.257
S -0.101 1.701 1.796
C -0.232 0.476 0.595
C -1.286 -0.520 0.447
O -1.237 -1.386 -0.404
N -2.347 -0.405 1.348
C -3.426 -1.270 1.495
O -3.613 -2.286 0.889
H 3.215 -0.509 -1.371
H 2.579 0.765 -2.426
H 2.321 -0.926 -2.838
H 0.479 -1.013 -1.418
H 2.670 1.886 -0.256
H -2.350 0.391 1.965
H -4.111 -0.896 2.271

C[Si](C)(C)COCS:

conformer  shape                                                                      energy above the lowest (kJ/mol)
1          C1-Si2-C5-O6 63°; Si2-C5-O6-C7 -176°; C5-O6-C7-S8 71°; O6-C7-S8-H22 70°    0.0
2          C1-Si2-C5-O6 -180°; Si2-C5-O6-C7 177°; C5-O6-C7-S8 70°; O6-C7-S8-H22 -87°  2.3
3          C1-Si2-C5-O6 179°; Si2-C5-O6-C7 178°; C5-O6-C7-S8 178°; O6-C7-S8-H22 73°   8.3
4          C1-Si2-C5-O6 -61°; Si2-C5-O6-C7 105°; C5-O6-C7-S8 72°; O6-C7-S8-H22 65°    9.3

CS(=O)(=O)CO[SiH3]:

conformer  shape                                energy above the lowest (kJ/mol)
1          C1-S2-C5-O6 62°; S2-C5-O6-Si7 74°    0.0
2          C1-S2-C5-O6 -169°; S2-C5-O6-Si7 74°  13.9
3          C1-S2-C5-O6 -60°; S2-C5-O6-Si7 113°  14.6
4          C1-S2-C5-O6 180°; S2-C5-O6-Si7 180°  25.3

15
CS(=O)(=O)CO[SiH3] conformer 1, 0.0 kJ/mol
C -1.355 1.371 0.801
S -1.279 0.049 -0.364
O -1.215 -1.185 0.370
O -2.276 0.249 -1.374
C 0.324 0.255 -1.137
O 1.353 0.126 -0.213
Si 1.847 -1.314 0.452
H -2.274 1.220 1.362
H -0.492 1.304 1.457
H -1.383 2.316 0.267
H 0.335 -0.513 -1.917
H 0.355 1.243 -1.595
H 1.255 -1.525 1.779
H 1.501 -2.410 -0.469
H 3.306 -1.185 0.583

15
CS(=O)(=O)CO[SiH3] conformer 2, 13.9 kJ/mol
C -0.573 -0.352 2.286
S -0.344 -0.872 0.614
O -1.497 -0.481 -0.151
O 0.087 -2.236 0.622
C 0.997 0.189 0.037
O 1.114 0.064 -1.335
Si 0.060 0.707 -2.446
H -0.858 0.696 2.307
H -1.377 -0.971 2.677
H 0.341 -0.536 2.844
H 1.915 -0.142 0.520
H 0.742 1.206 0.352
H 0.917 1.152 -3.556
H -0.903 -0.286 -2.936
H -0.622 1.862 -1.834

15
CS(=O)(=O)CO[SiH3] conformer 3, 14.6 kJ/mol
C 1.736 0.166 -0.446
S 1.146 0.194 1.219
O 1.822 -0.826 1.967
O 1.148 1.552 1.667
C -0.552 -0.368 1.063
O -1.295 0.473 0.241
Si -1.913 0.097 -1.235
H 1.660 -0.843 -0.842
H 1.169 0.880 -1.038
H 2.778 0.471 -0.390
H -0.932 -0.352 2.085
H -0.509 -1.399 0.703
H -1.326 0.994 -2.244
H -1.559 -1.305 -1.544
H -3.373 0.265 -1.206

15
CS(=O)(=O)CO[SiH3] conformer 4, 25.3 kJ/mol
C -2.539 0.287 0.127
S -0.990 0.645 0.899
O -0.769 2.057 0.830
O -0.942 -0.042 2.153
C 0.158 -0.162 -0.232
O 1.437 0.054 0.263
Si 2.786 -0.526 -0.481
H -3.292 0.742 0.766
H -2.567 0.738 -0.861
H -2.686 -0.789 0.087
H -0.112 -1.222 -0.254
H 0.005 0.290 -1.217
H 2.718 -1.998 -0.564
H 2.871 0.015 -1.852
H 3.921 -0.089 0.335

CN(C)[C@@H]1CCCc2[nH]ncc2O1:

conformer  shape              energy above the lowest (kJ/mol)
1          C1-N2-C4-C5 61°    0.0
2          C1-N2-C4-C5 -165°  6.7
3          C1-N2-C4-C5 -56°   9.5
4          C1-N2-C4-C5 -164°  11.3
5          C1-N2-C4-C5 53°    16.1